Conformers (calculated, isolated molecules, atoms numbered as in the SMILES, hydrogens last, ±0.1 kcal/mol):

C=C[C@@H]1C[C@H]1NC(=O)n1ncnn1:

| conformer | shape | relative energy (kcal/mol) |
| --- | --- | --- |
| 1 | C1-C2-C3-C4 -17°; C4-C5-N6-C7 140°; C5-N6-C7-O8 -3°; N6-C7-N9-N10 178° | 0.00 |
| 2 | C1-C2-C3-C4 -19°; C4-C5-N6-C7 139°; C5-N6-C7-O8 -4°; N6-C7-N9-N10 -1° | 0.27 |
| 3 | C1-C2-C3-C4 106°; C4-C5-N6-C7 148°; C5-N6-C7-O8 -3°; N6-C7-N9-N10 179° | 0.76 |
| 4 | C1-C2-C3-C4 91°; C4-C5-N6-C7 -71°; C5-N6-C7-O8 4°; N6-C7-N9-N10 -177° | 1.01 |
| 5 | C1-C2-C3-C4 107°; C4-C5-N6-C7 150°; C5-N6-C7-O8 -3°; N6-C7-N9-N10 -1° | 1.05 |

C=C[C@@H]1C[C@H]1NN:

| conformer | shape | relative energy (kcal/mol) |
| --- | --- | --- |
| 1 | C1-C2-C3-C4 -13°; C4-C5-N6-N7 158°; C5-N6-N7-H16 32° | 0.00 |
| 2 | C1-C2-C3-C4 -16°; C4-C5-N6-N7 -89°; C5-N6-N7-H16 83° | 0.19 |
| 3 | C1-C2-C3-C4 90°; C4-C5-N6-N7 159°; C5-N6-N7-H16 32° | 0.54 |
| 4 | C1-C2-C3-C4 88°; C4-C5-N6-N7 -88°; C5-N6-N7-H16 -31° | 0.65 |
| 5 | C1-C2-C3-C4 -2°; C4-C5-N6-N7 141°; C5-N6-N7-H16 87° | 0.83 |

17
C=C[C@@H]1C[C@H]1NN conformer 1, 0.00 kcal/mol
C 1.58 -1.96 -0.94
C 1.11 -0.74 -1.14
C 0.73 0.23 -0.09
C 0.58 -0.18 1.35
C -0.64 0.15 0.54
N -1.31 1.38 0.82
N -2.11 1.86 -0.26
H 1.81 -2.62 -1.77
H 1.77 -2.35 0.05
H 0.96 -0.40 -2.16
H 1.06 1.25 -0.25
H 0.86 0.55 2.09
H 0.74 -1.21 1.61
H -1.25 -0.70 0.21
H -1.93 1.27 1.61
H -2.48 1.08 -0.79
H -1.49 2.37 -0.88

17
C=C[C@@H]1C[C@H]1NN conformer 2, 0.19 kcal/mol
C 0.57 2.02 1.87
C 0.54 1.86 0.55
C -0.31 0.89 -0.18
C -0.97 -0.26 0.51
C 0.19 -0.51 -0.40
N -0.09 -1.12 -1.67
N -0.07 -2.55 -1.63
H -0.06 1.44 2.53
H 1.23 2.74 2.33
H 1.18 2.48 -0.07
H -0.84 1.29 -1.03
H -1.94 -0.56 0.14
H -0.82 -0.39 1.57
H 1.14 -0.76 0.08
H 0.60 -0.84 -2.35
H -0.97 -2.85 -1.29
H 0.62 -2.88 -0.96

17
C=C[C@@H]1C[C@H]1NN conformer 3, 0.54 kcal/mol
C -2.00 -0.49 -1.27
C -1.34 0.65 -1.12
C -0.12 0.86 -0.31
C 1.25 0.66 -0.93
C 0.76 -0.28 0.12
N 1.36 -0.16 1.42
N 0.57 -0.71 2.47
H -2.88 -0.55 -1.89
H -1.68 -1.40 -0.77
H -1.71 1.54 -1.64
H -0.16 1.68 0.40
H 1.28 0.30 -1.95
H 2.03 1.35 -0.65
H 0.47 -1.27 -0.20
H 2.24 -0.65 1.44
H 0.03 -1.50 2.14
H -0.10 0.00 2.74

17
C=C[C@@H]1C[C@H]1NN conformer 4, 0.65 kcal/mol
C 1.08 0.62 2.34
C -0.03 1.09 1.77
C -0.46 0.85 0.37
C -1.31 -0.36 0.04
C 0.10 -0.26 -0.46
N 0.27 0.01 -1.86
N 0.30 -1.17 -2.67
H 1.30 0.84 3.37
H 1.79 0.01 1.79
H -0.70 1.71 2.36
H -0.72 1.74 -0.19
H -2.10 -0.23 -0.68
H -1.51 -1.05 0.85
H 0.83 -0.92 0.01
H 1.14 0.49 -2.02
H 0.70 -1.94 -2.15
H -0.67 -1.42 -2.87

C=C[C@@H]1C[C@@]2(B(O)O)CCC[C@@H](/N=N/c3cnsc3S)[C@@H]2S1:

| conformer | shape | relative energy (kcal/mol) |
| --- | --- | --- |
| 1 | C1-C2-C3-C4 129°; C4-C5-B6-O7 -92°; C5-B6-O7-H29 9°; C5-B6-O8-H30 -176°; C11-C12-N13-N14 107°; C4 on C5 equatorial; B6 on C5 axial; N13 on C12 equatorial; S22 on C21 equatorial | 0.00 |
| 2 | C1-C2-C3-C4 -127°; C4-C5-B6-O7 88°; C5-B6-O7-H29 4°; C5-B6-O8-H30 3°; C11-C12-N13-N14 -120°; C4 on C5 equatorial; B6 on C5 axial; N13 on C12 equatorial; S22 on C21 equatorial | 0.85 |
| 3 | C1-C2-C3-C4 -128°; C4-C5-B6-O7 94°; C5-B6-O7-H29 -176°; C5-B6-O8-H30 3°; C11-C12-N13-N14 144° | 1.46 |
| 4 | C1-C2-C3-C4 -130°; C4-C5-B6-O7 -157°; C5-B6-O7-H29 180°; C5-B6-O8-H30 175°; C11-C12-N13-N14 -119°; C4 on C5 equatorial; B6 on C5 axial; N13 on C12 equatorial; S22 on C21 equatorial | 3.41 |
| 5 | C1-C2-C3-C4 -130°; C4-C5-B6-O7 -159°; C5-B6-O7-H29 179°; C5-B6-O8-H30 174°; C11-C12-N13-N14 -156°; C4 on C5 equatorial; B6 on C5 axial; N13 on C12 equatorial; S22 on C21 equatorial | 3.83 |

C=C[C@@H]1C[C@@]2(B(O)O)CCC[C@@H](/N=N\c3cnsc3S)[C@H]2S1:

| conformer | shape | relative energy (kcal/mol) |
| --- | --- | --- |
| 1 | C1-C2-C3-C4 -124°; C4-C5-B6-O7 -100°; C5-B6-O7-H29 178°; C5-B6-O8-H30 -177°; C11-C12-N13-N14 -158°; C4 on C5 equatorial; B6 on C5 axial; N13 on C12 equatorial; S22 on C21 axial | 0.00 |
| 2 | C1-C2-C3-C4 -124°; C4-C5-B6-O7 80°; C5-B6-O7-H29 -178°; C5-B6-O8-H30 179°; C11-C12-N13-N14 -153°; C4 on C5 equatorial; B6 on C5 axial; N13 on C12 equatorial; S22 on C21 axial | 0.21 |
| 3 | C1-C2-C3-C4 112°; C4-C5-B6-O7 -86°; C5-B6-O7-H29 -2°; C5-B6-O8-H30 4°; C11-C12-N13-N14 -179°; C4 on C5 equatorial; B6 on C5 axial; N13 on C12 equatorial; S22 on C21 axial | 5.55 |